Geometry and vibrations (computed, isolated molecules, Å, at the energy minimum)

**CS[C@H](Cl)c1ccc(/C=N\O)cc1NS(=O)(=O)[C@H]1CS[C@@H](C#N)N1, C13H15ClN4O3S3**

39
CS[C@H](Cl)c1ccc(/C=N\O)cc1NS(=O)(=O)[C@H]1CS[C@@H](C#N)N1 C13H15ClN4O3S3
C 0.8434 -2.5550 -1.4812
S 0.1862 -1.4807 -2.7718
C -1.5530 -1.4807 -2.2446
Cl -2.4434 -0.4879 -3.4464
C -1.7848 -1.0485 -0.8290
C -2.2452 -2.0218 0.0580
C -2.4079 -1.7521 1.4048
C -2.1273 -0.4773 1.9058
C -2.3364 -0.2852 3.3459
N -2.0032 0.6606 4.1439
O -1.3268 1.7016 3.5139
C -1.7098 0.5199 1.0206
C -1.5215 0.2364 -0.3291
N -1.1212 1.2697 -1.2106
S 0.0687 2.3525 -0.9657
O -0.0041 2.8390 0.3735
O 0.0285 3.2252 -2.0896
C 1.6089 1.4542 -1.0762
C 2.7986 2.4197 -1.0250
S 4.1982 1.3826 -0.5062
C 3.0539 -0.0085 -0.0276
C 3.4466 -0.6026 1.2464
N 3.7561 -1.0822 2.2515
N 1.7039 0.5066 0.0194
H 1.8798 -2.7509 -1.7499
H 0.3081 -3.5024 -1.4609
H 0.7978 -2.0673 -0.5102
H -1.9416 -2.4878 -2.3718
H -2.4658 -3.0114 -0.3206
H -2.7558 -2.5279 2.0729
H -2.8451 -1.0902 3.8625
H -1.1422 2.2970 4.2438
H -1.5314 1.5188 1.3725
H -1.3070 1.1288 -2.1946
H 1.5864 0.9099 -2.0212
H 3.0009 2.8546 -1.9992
H 2.6300 3.2080 -0.2942
H 3.1243 -0.7678 -0.8051
H 1.5536 1.0029 0.8952

Frequencies (harmonic, cm-1): 9, 22, 25, 42, 52, 80, 83, 88, 96, 109, 121, 134, 145, 161, 170, 205, 210, 215, 227, 255, 273, 286, 302, 320, 323, 355, 381, 401, 444, 450, 458, 478, 503, 524, 528, 530, 558, 582, 608, 621, 662, 692, 704, 730, 732, 749, 763, 787, 812, 840, 847, 861, 885, 908, 921, 924, 946, 951, 971, 980, 993, 996, 1023, 1027, 1099, 1134, 1143, 1181, 1185, 1199, 1202, 1227, 1234, 1238, 1240, 1288, 1294, 1301, 1326, 1351, 1356, 1357, 1374, 1393, 1400, 1452, 1471, 1475, 1487, 1490, 1502, 1542, 1613, 1658, 1689, 2299, 3041, 3080, 3082, 3087, 3103, 3134, 3145, 3154, 3170, 3175, 3195, 3286, 3468, 3546, 3837
Zero-point energy: 7.736 eV
Entropy at 298.15 K (vibrations below 60 cm^-1 counted as 60): 694.9 J/(mol K)
Rotational constants (GHz): 0.193, 0.169, 0.134

**CS[C@H](Cl)c1ccc(/C=N\O)cc1NS(=O)(=O)[C@@H]1CS[C@H](C#N)N1, C13H15ClN4O3S3**

39
CS[C@H](Cl)c1ccc(/C=N\O)cc1NS(=O)(=O)[C@@H]1CS[C@H](C#N)N1 C13H15ClN4O3S3
C -2.7432 -1.0588 -3.2798
S -3.3794 0.1549 -2.1081
C -2.7879 -0.5999 -0.5644
Cl -3.1926 0.5988 0.7255
C -1.3486 -1.0051 -0.5237
C -1.0675 -2.3279 -0.1778
C 0.2287 -2.8025 -0.0629
C 1.2975 -1.9325 -0.3104
C 2.7226 -2.2695 -0.1854
N 3.3295 -3.3905 -0.0599
O 2.4689 -4.4928 -0.0384
C 1.0272 -0.6158 -0.6890
C -0.2759 -0.1408 -0.7905
N -0.5270 1.1964 -1.1698
S 0.2638 2.5182 -0.6324
O 1.6674 2.2725 -0.6857
O -0.3289 3.6226 -1.3131
C -0.1897 2.6710 1.1106
C 0.7032 3.7442 1.7595
S 0.9775 3.1844 3.4561
C 0.9766 1.4670 2.8323
C 2.3032 1.0693 2.3313
N 3.3361 0.7255 1.9410
N -0.0130 1.3958 1.7801
H -1.6570 -1.0943 -3.2575
H -3.0759 -0.7265 -4.2603
H -3.1579 -2.0437 -3.0782
H -3.4076 -1.4624 -0.3361
H -1.8941 -2.9968 0.0255
H 0.4081 -3.8236 0.2221
H 3.4102 -1.4320 -0.1984
H 3.0887 -5.2216 0.0352
H 1.8440 0.0626 -0.8833
H -1.4593 1.4054 -1.5117
H -1.2386 2.9634 1.1047
H 0.2181 4.7153 1.7728
H 1.6566 3.8181 1.2400
H 0.7095 0.8004 3.6492
H -0.8935 1.0510 2.1311

Frequencies (harmonic, cm-1): 22, 30, 34, 41, 52, 54, 61, 88, 95, 100, 124, 139, 151, 168, 169, 174, 209, 219, 234, 251, 268, 280, 295, 311, 341, 357, 385, 403, 432, 442, 479, 500, 508, 523, 529, 553, 571, 588, 621, 625, 659, 689, 702, 722, 727, 741, 755, 792, 798, 832, 843, 850, 859, 889, 904, 909, 927, 938, 948, 972, 980, 983, 993, 1004, 1050, 1137, 1158, 1172, 1191, 1197, 1200, 1204, 1221, 1247, 1248, 1291, 1304, 1315, 1317, 1351, 1360, 1361, 1370, 1380, 1400, 1446, 1469, 1472, 1476, 1484, 1485, 1546, 1614, 1657, 1693, 2287, 3048, 3084, 3097, 3109, 3111, 3144, 3151, 3158, 3173, 3174, 3222, 3267, 3475, 3579, 3841
Zero-point energy: 7.723 eV
Entropy at 298.15 K (vibrations below 60 cm^-1 counted as 60): 701.0 J/(mol K)
Rotational constants (GHz): 0.198, 0.178, 0.118

**COC(=O)c1ccccc1OCc1ncc(C(=O)O)o1, C13H11NO6**

31
COC(=O)c1ccccc1OCc1ncc(C(=O)O)o1 C13H11NO6
C 2.2528 -1.3309 2.0049
O 1.3159 -1.6291 0.9576
C 1.3239 -0.7646 -0.0522
O 2.0864 0.1700 -0.1408
C 0.3166 -1.0878 -1.1047
C 0.7149 -0.9344 -2.4340
C -0.1587 -1.2094 -3.4744
C -1.4566 -1.6256 -3.1928
C -1.8746 -1.7566 -1.8762
C -0.9926 -1.4903 -0.8342
O -1.4324 -1.6086 0.4668
C -2.2715 -0.5366 0.8787
C -1.5524 0.7675 0.8400
N -1.8023 1.7842 0.0747
C -0.8062 2.6927 0.3814
C 0.0005 2.1559 1.3293
C 1.2099 2.6106 2.0133
O 1.7898 2.0023 2.8730
O 1.5884 3.8171 1.5568
O -0.4759 0.9175 1.6401
H 3.2683 -1.3678 1.6186
H 2.0551 -0.3449 2.4158
H 2.0983 -2.1013 2.7510
H 1.7218 -0.5942 -2.6294
H 0.1675 -1.0993 -4.4981
H -2.1444 -1.8417 -3.9976
H -2.8825 -2.0692 -1.6404
H -2.5758 -0.7800 1.8936
H -3.1505 -0.4432 0.2401
H -0.7284 3.6520 -0.0958
H 2.3948 4.0458 2.0348

Frequencies (harmonic, cm-1): 22, 41, 55, 77, 79, 89, 108, 125, 136, 168, 173, 190, 229, 278, 309, 324, 346, 381, 406, 446, 460, 524, 536, 542, 558, 589, 634, 663, 675, 713, 730, 774, 781, 795, 805, 815, 854, 889, 890, 972, 981, 988, 998, 1003, 1030, 1051, 1063, 1118, 1145, 1155, 1159, 1174, 1186, 1227, 1232, 1249, 1262, 1278, 1300, 1321, 1347, 1371, 1394, 1430, 1477, 1486, 1496, 1501, 1511, 1524, 1584, 1622, 1625, 1653, 1762, 1817, 3066, 3067, 3136, 3156, 3184, 3187, 3196, 3204, 3214, 3286, 3783
Zero-point energy: 6.272 eV
Entropy at 298.15 K (vibrations below 60 cm^-1 counted as 60): 566.8 J/(mol K)
Rotational constants (GHz): 0.566, 0.284, 0.256